Relaxed molecules, calculated positions (Å). Atoms in the order of the SMILES, hydrogens last

C1: at (4.066, 2.937, -2.707)
C2: at (3.066, 2.435, -1.969)
C3: at (2.389, 3.196, -0.938)
C4: at (1.388, 2.751, -0.146)
C5: at (0.800, 1.432, -0.167)
C6: at (-0.193, 1.076, 0.672)
C7: at (-0.858, -0.223, 0.744)
C8: at (-1.816, -0.438, 1.741)
C9: at (-2.473, -1.654, 1.859)
C10: at (-2.200, -2.703, 0.983)
C11: at (-2.924, -4.014, 1.105)
C12: at (-1.247, -2.492, -0.015)
C13: at (-0.587, -1.276, -0.135)
H14: at (4.415, 3.949, -2.559)
H15: at (4.554, 2.347, -3.468)
H16: at (2.748, 1.416, -2.146)
H17: at (2.730, 4.216, -0.801)
H18: at (0.977, 3.438, 0.586)
H19: at (1.181, 0.714, -0.881)
H20: at (-0.545, 1.818, 1.382)
H21: at (-2.042, 0.363, 2.434)
H22: at (-3.207, -1.791, 2.643)
H23: at (-2.530, -4.746, 0.403)
H24: at (-3.988, -3.891, 0.902)
H25: at (-2.827, -4.423, 2.110)
H26: at (-1.019, -3.290, -0.708)
H27: at (0.141, -1.151, -0.925)

Bonds of each atom but hydrogen, with their lengths:
C1: C2 1.340, H14 1.081, H15 1.080
C2: C1 1.340, C3 1.449, H16 1.082
C3: C2 1.449, C4 1.352, H17 1.084
C4: C3 1.352, C5 1.444, H18 1.085
C5: C4 1.444, C6 1.348, H19 1.082
C6: C5 1.348, C7 1.461, H20 1.086
C7: C6 1.461, C8 1.399, C13 1.398
C8: C7 1.399, C9 1.387, H21 1.083
C9: C8 1.387, C10 1.394, H22 1.083
C10: C9 1.394, C11 1.503, C12 1.396
C11: C10 1.503, H23 1.088, H24 1.090, H25 1.089
C12: C10 1.396, C13 1.389, H26 1.081
C13: C7 1.398, C12 1.389, H27 1.082

Double bonds: C1=C2, C3=C4, C5=C6
Aromatic bonds: C7:C8, C7:C13, C8:C9, C9:C10, C10:C12, C12:C13

SMILES: C=C/C=C\C=C\c1ccc(C)cc1

Cl1: at (-4.715, -0.915, -0.278)
C2: at (-3.021, -0.585, -0.177)
C3: at (-2.196, -0.900, -1.246)
C4: at (-0.836, -0.634, -1.161)
C5: at (-0.296, -0.053, -0.010)
C6: at (1.127, 0.228, 0.089)
C7: at (1.914, 0.768, 1.061)
C8: at (3.251, 0.780, 0.556)
C9: at (3.167, 0.246, -0.685)
Cl10: at (4.339, -0.055, -1.870)
O11: at (1.898, -0.098, -0.997)
C12: at (-1.147, 0.257, 1.055)
C13: at (-2.505, -0.006, 0.977)
H14: at (-2.613, -1.349, -2.134)
H15: at (-0.189, -0.875, -1.990)
H16: at (1.587, 1.116, 2.024)
H17: at (4.144, 1.134, 1.037)
H18: at (-0.748, 0.708, 1.952)
H19: at (-3.163, 0.234, 1.799)

Bonds of each atom but hydrogen, with their lengths:
Cl1: C2 1.729
C2: Cl1 1.729, C3 1.387, C13 1.390
C3: C2 1.387, C4 1.388, H14 1.079
C4: C3 1.388, C5 1.398, H15 1.079
C5: C4 1.398, C6 1.454, C12 1.398
C6: C5 1.454, C7 1.362, O11 1.371
C7: C6 1.362, C8 1.429, H16 1.075
C8: C7 1.429, C9 1.354, H17 1.074
C9: C8 1.354, Cl10 1.694, O11 1.351
Cl10: C9 1.694
O11: C6 1.371, C9 1.351
C12: C5 1.398, C13 1.385, H18 1.080
C13: C2 1.390, C12 1.385, H19 1.080

Aromatic bonds: C2:C3, C2:C13, C3:C4, C4:C5, C5:C12, C6:C7, C6:O11, C7:C8, C8:C9, C9:O11, C12:C13

SMILES: Clc1ccc(-c2ccc(Cl)o2)cc1

C1: at (0.156, 2.256, -0.717)
C2: at (0.715, 0.904, -0.301)
C3: at (-0.383, -0.059, 0.123)
C4: at (0.139, -1.415, 0.532)
N5: at (-0.898, -2.276, 0.960)
F6: at (0.838, -1.956, -0.575)
H7: at (-0.524, 2.150, -1.563)
H8: at (0.951, 2.939, -1.012)
H9: at (-0.400, 2.719, 0.099)
H10: at (1.415, 1.034, 0.528)
H11: at (1.281, 0.464, -1.122)
H12: at (-0.941, 0.351, 0.965)
H13: at (-1.092, -0.202, -0.698)
H14: at (0.887, -1.335, 1.322)
H15: at (-1.600, -2.387, 0.243)
H16: at (-0.544, -3.186, 1.214)

Bonds of each atom but hydrogen, with their lengths:
C1: C2 1.521, H7 1.091, H8 1.089, H9 1.091
C2: C1 1.521, C3 1.521, H10 1.093, H11 1.090
C3: C2 1.521, C4 1.509, H12 1.090, H13 1.094
C4: C3 1.509, N5 1.414, F6 1.417, H14 1.091
N5: C4 1.414, H15 1.010, H16 1.009
F6: C4 1.417

SMILES: CCC[C@@H](N)F

C1: at (1.014, 0.310, -2.507)
C2: at (0.463, 1.303, -1.814)
C3: at (-0.112, 1.191, -0.442)
O4: at (0.001, -0.155, 0.010)
C5: at (-0.437, -0.388, 1.261)
C6: at (-0.274, -1.835, 1.608)
N7: at (-0.910, 0.549, 1.975)
H8: at (1.407, 0.483, -3.498)
H9: at (1.080, -0.687, -2.101)
H10: at (0.405, 2.297, -2.241)
H11: at (-1.163, 1.488, -0.433)
H12: at (0.405, 1.853, 0.255)
H13: at (-0.597, -2.025, 2.627)
H14: at (0.768, -2.128, 1.495)
H15: at (-0.864, -2.444, 0.924)
H16: at (-1.184, 0.187, 2.881)

Bonds of each atom but hydrogen, with their lengths:
C1: C2 1.330, H8 1.080, H9 1.079
C2: C1 1.330, C3 1.492, H10 1.083
C3: C2 1.492, O4 1.424, H11 1.092, H12 1.091
O4: C3 1.424, C5 1.346
C5: O4 1.346, C6 1.497, N7 1.269
C6: C5 1.497, H13 1.086, H14 1.088, H15 1.089
N7: C5 1.269, H16 1.013

Double bonds: C1=C2, C5=N7

SMILES: C=CCOC(C)=N

C1: at (2.254, 2.588, -0.503)
Si2: at (1.971, 1.268, 0.785)
C3: at (2.651, -0.370, 0.202)
C4: at (2.773, 1.773, 2.395)
C5: at (0.133, 1.098, 1.066)
C6: at (-0.567, -0.023, 0.841)
C7: at (-2.034, -0.098, 1.087)
O8: at (-2.680, 0.845, 1.494)
C9: at (-2.693, -1.434, 0.783)
C10: at (-2.530, -1.773, -0.669)
C11: at (-2.923, -1.027, -1.748)
C12: at (-2.576, -1.625, -2.990)
C13: at (-1.920, -2.813, -2.833)
S14: at (-1.725, -3.203, -1.178)
H15: at (1.788, 2.316, -1.451)
H16: at (1.835, 3.543, -0.185)
H17: at (3.321, 2.734, -0.682)
H18: at (2.178, -0.688, -0.729)
H19: at (3.724, -0.292, 0.018)
H20: at (2.497, -1.153, 0.944)
H21: at (3.848, 1.909, 2.269)
H22: at (2.617, 1.019, 3.167)
H23: at (2.358, 2.714, 2.758)
H24: at (-0.450, 1.942, 1.430)
H25: at (-0.091, -0.925, 0.468)
H26: at (-3.743, -1.365, 1.058)
H27: at (-2.223, -2.203, 1.401)
H28: at (-3.437, -0.082, -1.649)
H29: at (-2.805, -1.196, -3.953)
H30: at (-1.550, -3.476, -3.596)

Bonds of each atom but hydrogen, with their lengths:
C1: Si2 1.866, H15 1.091, H16 1.090, H17 1.092
Si2: C1 1.866, C3 1.867, C4 1.868, C5 1.867
C3: Si2 1.867, H18 1.092, H19 1.091, H20 1.090
C4: Si2 1.868, H21 1.091, H22 1.090, H23 1.091
C5: Si2 1.867, C6 1.341, H24 1.088
C6: C5 1.341, C7 1.489, H25 1.086
C7: C6 1.489, O8 1.213, C9 1.520
O8: C7 1.213
C9: C7 1.520, C10 1.500, H26 1.088, H27 1.093
C10: C9 1.500, C11 1.369, S14 1.718
C11: C10 1.369, C12 1.421, H28 1.080
C12: C11 1.421, C13 1.366, H29 1.079
C13: C12 1.366, S14 1.711, H30 1.076
S14: C10 1.718, C13 1.711

Double bonds: C5=C6, C7=O8
Aromatic bonds: C10:C11, C10:S14, C11:C12, C12:C13, C13:S14

SMILES: C[Si](C)(C)/C=C/C(=O)Cc1cccs1

O1: at (-0.388, -2.235, -0.690)
B2: at (-0.517, -1.051, -1.365)
O3: at (-1.547, -0.934, -2.246)
C4: at (0.432, 0.171, -1.187)
C5: at (1.673, 0.121, -0.333)
C6: at (0.503, 0.923, 0.147)
C7: at (-0.277, 0.466, 1.309)
C8: at (-0.832, 1.312, 2.172)
Cl9: at (-1.738, 0.779, 3.542)
H10: at (0.408, -2.289, -0.162)
H11: at (-2.071, -1.736, -2.288)
H12: at (0.487, 0.835, -2.040)
H13: at (1.893, -0.794, 0.202)
H14: at (2.549, 0.653, -0.671)
H15: at (0.594, 1.996, 0.058)
H16: at (-0.404, -0.599, 1.462)
H17: at (-0.762, 2.386, 2.089)

Bonds of each atom but hydrogen, with their lengths:
O1: B2 1.369, H10 0.957
B2: O1 1.369, O3 1.360, C4 1.557
O3: B2 1.360, H11 0.959
C4: B2 1.557, C5 1.507, C6 1.533, H12 1.082
C5: C4 1.507, C6 1.497, H13 1.083, H14 1.079
C6: C4 1.533, C5 1.497, C7 1.472, H15 1.081
C7: C6 1.472, C8 1.330, H16 1.083
C8: C7 1.330, Cl9 1.727, H17 1.079
Cl9: C8 1.727

Double bond: C7=C8

SMILES: OB(O)[C@@H]1C[C@@H]1/C=C/Cl